# Conformers (computed, isolated molecules, atoms numbered as in the SMILES, hydrogens last, machine-learned potential, ±0.4 kJ/mol)

## CP(C)[C@@H]1NCC[C@H]2C[C@@H]([Si](C)(C)C)CC[C@]21CO

{"conformer": "1", "shape": "C1-P2-C4-N5 -66°; C9-C10-Si11-C12 -63°; C16-C17-C18-O19 173°; C17-C18-O19-H51 -86°; hydrogen bond N5-H···O19 2.23 Å", "energy_above_the_lowest_kj_per_mol": 0.00}
{"conformer": "2", "shape": "C1-P2-C4-N5 -63°; C9-C10-Si11-C12 -61°; C16-C17-C18-O19 48°; C17-C18-O19-H51 85°", "energy_above_the_lowest_kj_per_mol": 0.14}
{"conformer": "3", "shape": "C1-P2-C4-N5 -44°; C9-C10-Si11-C12 60°; C16-C17-C18-O19 -179°; C17-C18-O19-H51 -47°; hydrogen bond O19-H···N5 1.95 Å", "energy_above_the_lowest_kj_per_mol": 1.17}
{"conformer": "4", "shape": "C1-P2-C4-N5 35°; C9-C10-Si11-C12 58°; C16-C17-C18-O19 180°; C17-C18-O19-H51 174°; hydrogen bond N5-H···O19 2.15 Å", "energy_above_the_lowest_kj_per_mol": 1.63}
{"conformer": "5", "shape": "C1-P2-C4-N5 -48°; C9-C10-Si11-C12 -174°; C16-C17-C18-O19 -172°; C17-C18-O19-H51 61°", "energy_above_the_lowest_kj_per_mol": 5.36}

## C1CCO[C@@H]2CNCC[C@@H]2CC1

{"conformer": "1", "shape": "O4 on C5 axial; C11 on C10 equatorial", "energy_above_the_lowest_kj_per_mol": 0.00}
{"conformer": "2", "shape": "O4 on C5 axial; C11 on C10 equatorial", "energy_above_the_lowest_kj_per_mol": 1.89}
{"conformer": "3", "shape": "O4 on C5 axial; C11 on C10 equatorial", "energy_above_the_lowest_kj_per_mol": 10.77}
{"conformer": "4", "shape": "differs in other angles", "energy_above_the_lowest_kj_per_mol": 13.94}
{"conformer": "5", "shape": "differs in other angles", "energy_above_the_lowest_kj_per_mol": 22.41}

## C1CCO[C@@H]2CNCC[C@H]2CC1

{"conformer": "1", "shape": "O4 on C5 equatorial; C11 on C10 equatorial", "energy_above_the_lowest_kj_per_mol": 0.00}
{"conformer": "2", "shape": "O4 on C5 equatorial; C11 on C10 equatorial", "energy_above_the_lowest_kj_per_mol": 6.20}
{"conformer": "3", "shape": "O4 on C5 equatorial; C11 on C10 equatorial", "energy_above_the_lowest_kj_per_mol": 8.12}
{"conformer": "4", "shape": "O4 on C5 equatorial; C11 on C10 equatorial", "energy_above_the_lowest_kj_per_mol": 13.06}
{"conformer": "5", "shape": "differs in other angles", "energy_above_the_lowest_kj_per_mol": 23.18}